# Calculated geometry (gas phase, Å, at the energy minimum)

## CC(=O)C=C=CCB(O)O, C6H9BO3

19
CC(=O)C=C=CCB(O)O
C 2.6171 -1.7781 1.4870
C 1.5757 -0.8793 0.8841
O 0.9472 -0.0851 1.5610
C 1.3498 -1.0185 -0.5789
C 0.5821 -0.1393 -1.1839
C -0.2247 0.8037 -1.5835
C -1.7192 0.7287 -1.4551
B -2.2229 1.3307 -0.0709
O -3.4546 1.9187 -0.0643
O -1.5267 1.2662 1.0858
H 3.5902 -1.5529 1.0493
H 2.3898 -2.8178 1.2512
H 2.6522 -1.6370 2.5620
H 1.8209 -1.8374 -1.1066
H 0.2154 1.7247 -1.9502
H -2.0403 -0.3151 -1.4872
H -2.2069 1.2381 -2.2845
H -3.6891 2.2109 0.8195
H -0.6559 0.8389 1.0653

Rotational constants (GHz): 2.751, 0.687, 0.570

## CC(=O)C=C=CCC=O, C7H8O2

17
CC(=O)C=C=CCC=O
C -0.7577 0.5992 2.1931
C -0.7244 -0.9048 2.2339
O -0.8226 -1.5290 3.2704
C -0.5616 -1.6390 0.9506
C -0.4302 -1.0321 -0.2061
C -0.2878 -0.3944 -1.3360
C 1.0459 0.0152 -1.8847
C 1.1231 1.4874 -2.2013
O 0.2095 2.2608 -2.0616
H -1.5525 0.9428 1.5324
H -0.9133 0.9789 3.1973
H 0.1794 0.9841 1.7915
H -0.5582 -2.7190 1.0245
H -1.1693 -0.1273 -1.9060
H 1.8530 -0.2317 -1.1923
H 1.2695 -0.5207 -2.8132
H 2.0973 1.8297 -2.5925

Rotational constants (GHz): 3.681, 0.718, 0.637

## CC(=O)CC=C=CC1CC1, C9H12O

22
CC(=O)CC=C=CC1CC1
C -2.4666 -0.3348 -0.7849
C -1.8720 -1.6692 -1.1493
O -2.4190 -2.7186 -0.8946
C -0.5131 -1.6337 -1.8303
C 0.5544 -1.5390 -0.7669
C 1.2171 -0.4418 -0.5025
C 1.8615 0.6664 -0.2330
C 1.4049 1.6750 0.7593
C 0.3310 1.3355 1.7476
C 1.7518 1.4816 2.2155
H -2.7924 0.1657 -1.6981
H -1.7136 0.3007 -0.3190
H -3.3162 -0.4704 -0.1235
H -0.4458 -0.7720 -2.4929
H -0.3968 -2.5519 -2.4029
H 0.7348 -2.4295 -0.1752
H 2.8010 0.8601 -0.7401
H 1.4321 2.6967 0.4056
H -0.3715 2.1103 2.0135
H -0.0785 0.3368 1.7068
H 2.2847 0.5782 2.4700
H 2.0124 2.3539 2.7950

Rotational constants (GHz): 2.535, 0.656, 0.580

## CC(=O)CC=C=CCC(N)=O, C8H11NO2

22
CC(=O)CC=C=CCC(N)=O
C 1.6752 -2.3755 1.8064
C 0.9448 -1.2198 1.1805
O -0.1039 -1.3697 0.5937
C 1.6302 0.1362 1.2900
C 0.6923 1.3118 1.2949
C 0.0260 1.7021 0.2386
C -0.6690 2.0438 -0.8144
C -1.9943 1.4080 -1.1502
C -1.8432 0.5093 -2.3680
N -1.3915 -0.7374 -2.0894
O -2.1009 0.8931 -3.4941
H 1.2010 -3.3130 1.5352
H 1.6648 -2.2569 2.8906
H 2.7197 -2.3731 1.4944
H 2.3017 0.1828 0.4275
H 2.2660 0.1444 2.1747
H 0.5413 1.8284 2.2350
H -0.2778 2.7814 -1.5053
H -2.7265 2.1709 -1.4043
H -2.3479 0.8325 -0.2964
H -1.0447 -0.9699 -1.1727
H -1.1631 -1.3295 -2.8666

Rotational constants (GHz): 1.921, 0.602, 0.485

## CC(=O)CC=C=CCC1CC1, C10H14O

25
CC(=O)CC=C=CCC1CC1
C 0.5616 3.0799 2.3104
C -0.6933 2.4764 2.8830
O -1.1022 2.7536 3.9882
C -1.4168 1.4680 2.0054
C -0.7320 0.1274 2.1152
C -0.0622 -0.4253 1.1352
C 0.5800 -0.9730 0.1354
C -0.0562 -1.8894 -0.8759
C 0.0143 -1.3193 -2.2700
C 1.2724 -1.4983 -3.0704
C 0.0224 -2.2493 -3.4468
H 1.1880 2.3033 1.8729
H 0.2886 3.7672 1.5081
H 1.1031 3.6189 3.0808
H -2.4457 1.3991 2.3548
H -1.4018 1.7972 0.9668
H -0.7824 -0.3711 3.0770
H 1.6327 -0.7441 0.0009
H 0.4649 -2.8511 -0.8670
H -1.0919 -2.0799 -0.5925
H -0.5055 -0.3795 -2.4030
H 1.5918 -0.6926 -3.7130
H 2.0742 -2.0618 -2.6148
H -0.0052 -3.3091 -3.2392
H -0.4989 -1.9473 -4.3416

Rotational constants (GHz): 3.109, 0.342, 0.329